# Conformers, computed (gas phase, atoms numbered as in the SMILES, hydrogens last, from a machine-learned potential, ±0.1 kcal/mol)

## C=C(C)[C@@](O)(C#N)CF

| conformer | shape | energy above the lowest (kcal/mol) |
| --- | --- | --- |
| 1 | C1-C2-C4-O5 -143°; C2-C4-O5-H15 -169°; C2-C4-C8-F9 171° | 0.00 |
| 2 | C1-C2-C4-O5 5°; C2-C4-O5-H15 -171°; C2-C4-C8-F9 175° | 0.11 |
| 3 | C1-C2-C4-O5 130°; C2-C4-O5-H15 -175°; C2-C4-C8-F9 174° | 0.85 |
| 4 | C1-C2-C4-O5 -8°; C2-C4-O5-H15 -67°; C2-C4-C8-F9 62° | 1.10 |
| 5 | C1-C2-C4-O5 21°; C2-C4-O5-H15 54°; C2-C4-C8-F9 -59° | 1.32 |

## Nc1ccc(CC[C@@H](Br)CCl)cc1

| conformer | shape | energy above the lowest (kcal/mol) |
| --- | --- | --- |
| 1 | H14-N1-C2-C3 -27°; C4-C5-C6-C7 -107°; C5-C6-C7-C8 57°; C6-C7-C8-Br9 66°; C7-C8-C10-Cl11 67° | 0.00 |
| 2 | H14-N1-C2-C3 -27°; C4-C5-C6-C7 -91°; C5-C6-C7-C8 -179°; C6-C7-C8-Br9 68°; C7-C8-C10-Cl11 68° | 1.11 |
| 3 | H14-N1-C2-C3 27°; C4-C5-C6-C7 88°; C5-C6-C7-C8 175°; C6-C7-C8-Br9 -69°; C7-C8-C10-Cl11 60° | 1.19 |
| 4 | H14-N1-C2-C3 27°; C4-C5-C6-C7 76°; C5-C6-C7-C8 58°; C6-C7-C8-Br9 66°; C7-C8-C10-Cl11 -56° | 1.25 |
| 5 | H14-N1-C2-C3 157°; C4-C5-C6-C7 -64°; C5-C6-C7-C8 -61°; C6-C7-C8-Br9 -52°; C7-C8-C10-Cl11 64° | 1.31 |

## O=S(=O)(N[C@@]1(N[C@@H](Br)B(O)O)CCCCO1)[C@@H]1CCS1

| conformer | shape | energy above the lowest (kcal/mol) |
| --- | --- | --- |
| 1 | O1-S2-N4-C5 92°; S2-N4-C5-N6 71°; N4-C5-N6-C7 58°; C5-N6-C7-Br8 99°; N6-C7-B9-O10 -148°; N4 on C5 equatorial; N6 on C5 axial; hydrogen bond O11-H···O3 1.80 Å | 0.00 |
| 2 | O1-S2-N4-C5 102°; S2-N4-C5-N6 67°; N4-C5-N6-C7 59°; C5-N6-C7-Br8 90°; N6-C7-B9-O10 34°; hydrogen bond O10-H···O3 1.93 Å | 0.52 |
| 3 | O1-S2-N4-C5 -44°; S2-N4-C5-N6 62°; N4-C5-N6-C7 51°; C5-N6-C7-Br8 102°; N6-C7-B9-O10 -39° | 2.31 |
| 4 | O1-S2-N4-C5 -35°; S2-N4-C5-N6 -54°; N4-C5-N6-C7 -73°; C5-N6-C7-Br8 161°; N6-C7-B9-O10 -29° | 6.13 |
| 5 | O1-S2-N4-C5 -128°; S2-N4-C5-N6 49°; N4-C5-N6-C7 58°; C5-N6-C7-Br8 85°; N6-C7-B9-O10 154° | 8.15 |